**Computed proton affinities (gas phase, 298.15 K, machine-learned potential, ±0.5 kcal/mol)**

Cn1ncnc1C=O

ion formed	atom	proton affinity (kcal/mol)
Cn1[nH+]cnc1C=O	N	200.8
Cn1ncnc1C=[OH+]	O	190.5

Cn1ncnc1[N+](=O)[O-]

ion formed	atom	proton affinity (kcal/mol)
Cn1nc[nH+]c1[N+](=O)[O-]	N	202.7
Cn1[nH+]cnc1[N+](=O)[O-]	N	192.3

Cn1ncnn1

ion formed	atom	proton affinity (kcal/mol)
Cn1nc[nH+]n1	N	206.3
Cn1ncn[nH+]1	N	191.6
Cn1nnc[nH+]1	N	190.7

Cn1nnc(C#N)n1

ion formed	atom	proton affinity (kcal/mol)
Cn1n[nH+]c(C#N)n1	N	192.2
Cn1nnc(C#[NH+])n1	N	181.8
Cn1nc(C#N)n[nH+]1	N	178.4
Cn1nnc(C#N)[nH+]1	N	176.8

Cn1nnc(C(=O)F)n1

ion formed	atom	proton affinity (kcal/mol)
Cn1n[nH+]c(C(=O)F)n1	N	196.6
Cn1nnc(C(=O)F)[nH+]1	N	181.3
Cn1nc(C(=O)F)n[nH+]1	N	180.8
Cn1nnc(C(=[OH+])F)n1	O	177.6

Cn1nnc(CCO)n1

ion formed	atom	proton affinity (kcal/mol)
Cn1n[nH+]c(CCO)n1	N	219.0
Cn1nnc(CCO)[nH+]1	N	205.2
Cn1nc(CCO)n[nH+]1	N	197.5

Cn1nnc(NN)n1

ion formed	atom	proton affinity (kcal/mol)
Cn1n[nH+]c(NN)n1	N	220.0
Cn1nnc(N[NH3+])n1	N	206.6
Cn1nnc([NH2+]N)n1	N	200.3
Cn1nc(NN)n[nH+]1	N	199.3

Cn1nnc(O)c1Cl

ion formed	atom	proton affinity (kcal/mol)
Cn1n[nH+]c(O)c1Cl	N	214.5
Cn1[nH+]nc(O)c1Cl	N	205.1
Cn1nnc([OH2+])c1Cl	O	167.3

Cn1nnnc1P(C)C

ion formed	atom	proton affinity (kcal/mol)
Cn1nn[nH+]c1P(C)C	N	217.9
Cn1n[nH+]nc1P(C)C	N	215.2
Cn1[nH+]nnc1P(C)C	N	200.5

Cn1nnnc1S

ion formed	atom	proton affinity (kcal/mol)
Cn1nn[nH+]c1S	N	209.6
Cn1n[nH+]nc1S	N	209.3
Cn1nnnc1[SH2+]	S	163.6

Cn1nnnc1[N+](=O)[O-]

ion formed	atom	proton affinity (kcal/mol)
Cn1n[nH+]nc1[N+](=O)[O-]	N	193.4
Cn1nn[nH+]c1[N+](=O)[O-]	N	193.2
Cn1[nH+]nnc1[N+](=O)[O-]	N	177.9

FC(F)(F)C1CCCS1

ion formed	atom	proton affinity (kcal/mol)
FC(F)(F)C1CCC[SH+]1	S	192.9